Distorted molecules: calculated positions (Å) and forces (eV/Å, ±0.009); atoms in the order of the SMILES, hydrogens last

**COC[C@@H](c1ccccc1)[C@H]1CO1**

Energy above the relaxed shape: 1.80 eV

atom x y z Fx Fy Fz
C1 0.71 1.61 -3.51 -0.63 4.77 -3.84
O2 1.14 0.89 -2.55 1.62 -3.76 5.15
C3 0.32 0.87 -1.33 -1.64 1.11 -4.70
C4 0.83 -0.06 -0.40 -1.16 -3.35 2.00
C5 0.07 0.00 0.92 -2.06 1.01 -0.63
C6 -1.39 0.00 0.98 3.47 -0.20 0.88
C7 -2.03 0.15 2.16 -0.86 0.45 3.44
C8 -1.32 0.37 3.45 2.97 -0.39 -5.01
C9 0.14 0.43 3.32 -3.73 -0.40 0.53
C10 0.74 0.22 2.07 -0.83 0.34 1.77
C11 0.71 -1.49 -0.94 -1.09 -1.11 -0.50
C12 0.33 -2.67 -0.14 0.24 -0.05 -3.01
O13 -0.69 -2.13 -1.10 2.85 0.61 1.16
H14 1.38 1.53 -4.37 0.46 0.13 0.17
H15 -0.20 1.33 -3.96 -1.70 -0.52 -0.04
H16 0.64 2.73 -3.27 0.00 -1.12 -0.23
H17 0.24 1.87 -1.04 0.21 1.62 1.10
H18 -0.71 0.61 -1.66 0.34 -0.20 0.18
H19 1.87 0.08 -0.30 1.19 0.31 0.63
H20 -1.91 -0.22 0.13 -1.32 -0.35 -2.05
H21 -3.15 0.12 2.22 1.20 0.03 -0.22
H22 -1.86 0.55 4.31 -0.76 0.22 1.68
H23 0.70 0.61 4.22 0.33 0.04 -0.06
H24 1.76 0.31 2.08 2.26 0.04 -0.28
H25 1.36 -1.67 -1.79 -0.35 -0.09 -0.06
H26 0.76 -3.64 -0.48 -0.53 0.83 0.50
H27 0.10 -2.54 0.86 -0.50 0.02 1.46

Bond to hydrogen, length, relaxed length, force on H away from its neighbour:
C1–H14 1.09 1.09 0.14
C1–H15 1.05 1.09 1.62
C1–H16 1.15 1.10 -1.14
C3–H17 1.04 1.09 1.84
C3–H18 1.11 1.10 -0.32
C4–H19 1.05 1.10 1.27
C6–H20 1.02 1.08 2.46
C7–H21 1.12 1.08 -1.21
C8–H22 1.03 1.08 1.84
C9–H23 1.08 1.08 0.13
C10–H24 1.02 1.08 2.25
C11–H25 1.09 1.08 -0.15
C12–H26 1.11 1.08 -1.08
C12–H27 1.03 1.08 1.53

**CC(C)[C@@H]1C[C@@H]1S**

Energy above the relaxed shape: 8.62 eV

atom x y z Fx Fy Fz
C1 -0.34 1.59 1.13 -2.92 -8.73 5.07
C2 -0.19 0.12 0.65 -0.04 -0.47 -0.68
C3 0.67 -0.69 1.62 2.00 -3.32 -0.46
C4 0.53 -0.01 -0.72 1.81 6.34 6.72
C5 -0.32 0.40 -1.76 -10.78 23.90 -6.41
C6 -0.04 -0.74 -1.76 13.61 -19.89 -4.29
S7 -0.90 -2.08 -1.63 -3.58 -6.39 1.75
H8 0.44 2.02 1.48 5.07 2.82 1.45
H9 -1.05 2.10 0.76 -4.34 3.76 -3.36
H10 -0.98 1.30 2.32 1.79 0.99 -2.98
H11 -1.23 -0.39 0.49 1.85 1.01 0.63
H12 1.72 -0.29 1.91 -1.69 -0.25 -1.02
H13 0.24 -0.95 2.59 -0.41 0.13 -0.18
H14 0.90 -1.82 1.04 -0.53 3.13 1.77
H15 1.47 0.74 -0.76 -1.44 -2.84 -0.04
H16 -1.49 0.68 -1.94 1.96 -0.71 2.21
H17 -0.09 1.18 -2.59 0.85 -1.53 1.23
H18 1.01 -1.03 -2.32 -2.39 0.49 0.03
H19 -0.16 -2.90 -0.69 -0.83 1.56 -1.45

Bond to hydrogen, length, relaxed length, force on H away from its neighbour:
C1–H8 0.96 1.08 5.93
C1–H9 0.95 1.09 6.58
C1–H10 1.38 1.09 -3.60
C2–H11 1.17 1.09 -2.17
C3–H12 1.16 1.09 -1.87
C3–H13 1.09 1.09 -0.03
C3–H14 1.29 1.09 -3.63
C4–H15 1.20 1.08 -2.89
C5–H16 1.22 1.08 -2.38
C5–H17 1.16 1.08 -1.74
C6–H18 1.22 1.08 -2.18
S7–H19 1.45 1.34 -2.25

**O=[N+]([O-])c1ccc(Cl)s1**

Energy above the relaxed shape: 0.29 eV

atom x y z Fx Fy Fz
O1 -2.57 -0.95 0.86 0.04 0.00 -0.02
N2 -1.56 -1.45 0.40 -0.04 -0.06 0.00
O3 -1.39 -2.64 0.16 -0.01 0.03 0.01
C4 -0.47 -0.57 0.10 0.11 0.06 -0.03
C5 -0.45 0.78 0.28 -0.02 -0.06 0.00
C6 0.80 1.34 -0.12 0.39 0.20 -0.11
C7 1.65 0.37 -0.58 2.03 0.22 -0.75
Cl8 3.39 0.63 -1.21 -2.76 -0.43 0.99
S9 0.98 -1.21 -0.55 0.26 0.03 -0.10
H10 -1.28 1.33 0.68 0.02 0.01 -0.01
H11 1.06 2.38 -0.07 -0.03 -0.01 0.01

Bond to hydrogen, length, relaxed length, force on H away from its neighbour:
C5–H10 1.07 1.07 -0.01
C6–H11 1.07 1.07 -0.02

**C[S@@](=O)[C@H]1C(=O)NC(=O)[C@H]1CF**

Energy above the relaxed shape: 0.28 eV

atom x y z Fx Fy Fz
C1 -2.18 -0.65 -1.87 0.71 0.15 1.33
S2 -0.79 -1.30 -0.88 -1.44 -0.37 0.64
O3 0.15 -1.90 -1.82 0.80 -0.16 -0.70
C4 -0.11 0.29 -0.36 -0.21 1.40 -1.01
C5 -0.98 1.04 0.68 1.22 0.77 -0.12
O6 -2.16 1.23 0.66 -0.22 -0.27 0.14
N7 -0.07 1.64 1.56 0.83 -1.86 -1.76
C8 1.29 1.22 1.37 -2.54 0.85 0.00
O9 2.19 1.63 2.01 1.34 0.31 0.75
C10 1.30 0.25 0.25 0.75 -0.90 -1.39
C11 1.71 -1.10 0.82 -0.70 -0.56 0.43
F12 0.75 -1.42 1.81 0.43 0.02 -0.42
H13 -2.80 -0.06 -1.19 -0.04 -0.02 -0.19
H14 -2.70 -1.49 -2.28 -0.24 -0.49 -0.15
H15 -1.72 -0.06 -2.63 0.14 0.53 -0.72
H16 -0.08 0.93 -1.31 -0.13 -0.70 1.20
H17 -0.35 2.20 2.31 -0.40 0.82 1.06
H18 2.07 0.53 -0.51 -0.53 -0.12 0.63
H19 1.73 -1.92 0.09 -0.18 0.42 0.05
H20 2.66 -1.04 1.32 0.42 0.18 0.21

Bond to hydrogen, length, relaxed length, force on H away from its neighbour:
C1–H13 1.09 1.09 -0.11
C1–H14 1.07 1.08 0.56
C1–H15 1.07 1.09 0.87
C4–H16 1.15 1.09 -1.39
N7–H17 0.98 1.01 1.40
C10–H18 1.12 1.09 -0.82
C11–H19 1.10 1.09 -0.35
C11–H20 1.08 1.08 0.48

**CP(C)C1=C[C@@H]1C(=O)O**

Energy above the relaxed shape: 0.29 eV

atom x y z Fx Fy Fz
C1 1.66 0.13 0.98 -0.89 -0.90 1.20
P2 0.01 0.78 1.57 1.04 0.17 0.17
C3 -0.62 -0.66 2.47 1.08 -0.45 1.11
C4 -0.86 0.58 0.05 -1.05 -0.64 -0.45
C5 -1.89 0.19 -0.66 3.36 1.73 0.48
C6 -0.74 0.86 -1.42 -1.06 -0.15 -0.10
C7 0.10 -0.06 -2.22 0.42 3.08 -1.09
O8 0.36 -1.17 -1.95 0.46 -2.41 0.35
O9 0.65 0.60 -3.31 -1.30 0.31 1.37
H10 2.36 0.05 1.82 -0.16 0.01 0.20
H11 2.08 0.84 0.33 0.49 0.83 -1.15
H12 1.55 -0.85 0.52 0.05 0.29 -0.11
H13 -1.64 -0.49 2.74 -0.74 -0.03 0.01
H14 -0.50 -1.58 1.89 -0.21 -0.13 -0.16
H15 -0.07 -0.82 3.43 -0.35 0.34 -0.90
H16 -2.85 -0.17 -0.75 -2.10 -0.87 -0.24
H17 -0.86 1.87 -1.80 0.13 -0.23 0.01
H18 1.21 -0.03 -3.73 0.83 -0.93 -0.69

Bond to hydrogen, length, relaxed length, force on H away from its neighbour:
C1–H10 1.10 1.09 0.05
C1–H11 1.05 1.09 1.47
C1–H12 1.09 1.09 -0.22
C3–H13 1.07 1.09 0.70
C3–H14 1.09 1.08 0.17
C3–H15 1.12 1.10 -0.99
C5–H16 1.03 1.07 2.28
C6–H17 1.09 1.09 -0.23
O9–H18 0.94 0.96 1.42

**C=CC[C@@H](O)/C=C/c1ccc(C)cc1**

Energy above the relaxed shape: 1.84 eV

atom x y z Fx Fy Fz
C1 -1.68 4.39 -0.55 -1.48 -2.62 1.00
C2 -1.45 3.20 -1.15 -4.02 -1.17 4.74
C3 -0.68 2.88 -2.28 -0.68 1.19 -4.88
C4 0.58 2.19 -1.94 1.65 -0.23 -1.06
O5 1.38 2.98 -1.11 0.36 0.84 0.44
C6 0.33 0.88 -1.33 -1.58 -2.32 -2.07
C7 0.79 0.42 -0.19 0.95 1.22 0.46
C8 0.64 -0.83 0.44 -1.77 -3.86 -0.28
C9 1.36 -1.23 1.54 -1.85 -2.76 1.12
C10 1.16 -2.49 2.26 -0.65 1.68 -4.09
C11 0.32 -3.44 1.64 1.35 -0.77 4.30
C12 0.13 -4.80 2.37 -0.97 3.22 1.50
C13 -0.42 -3.06 0.58 -2.28 -1.59 -2.42
C14 -0.28 -1.85 -0.04 0.20 2.08 -1.72
H15 -1.34 5.26 -0.96 0.98 1.94 -0.84
H16 -2.36 4.48 0.34 0.91 -0.26 -1.04
H17 -2.02 2.23 -0.65 1.60 2.53 -1.15
H18 -1.33 2.28 -3.01 0.96 0.28 1.03
H19 -0.52 3.83 -2.92 0.32 -1.10 1.06
H20 1.15 2.04 -2.91 -0.44 0.18 1.17
H21 0.84 3.32 -0.38 0.18 -0.21 -0.45
H22 -0.25 0.18 -2.00 0.37 0.77 0.68
H23 1.43 1.09 0.32 0.56 0.67 0.64
H24 1.93 -0.56 2.04 2.09 2.19 1.22
H25 1.77 -2.67 3.09 0.55 -0.44 1.17
H26 0.63 -4.74 3.39 -0.39 -0.30 -1.23
H27 -0.94 -4.98 2.54 0.44 -0.03 -0.12
H28 0.52 -5.53 1.77 1.01 -2.11 -1.15
H29 -1.16 -3.84 0.18 1.14 1.40 0.43
H30 -0.83 -1.63 -1.01 0.49 -0.43 1.55

Bond to hydrogen, length, relaxed length, force on H away from its neighbour:
C1–H15 1.02 1.08 2.32
C1–H16 1.12 1.07 -1.40
C2–H17 1.23 1.09 -3.20
C3–H18 1.15 1.09 -1.35
C3–H19 1.16 1.09 -1.45
C4–H20 1.14 1.08 -1.24
O5–H21 0.97 0.96 -0.51
C6–H22 1.13 1.09 -1.07
C7–H23 1.06 1.08 1.07
C9–H24 1.01 1.08 3.23
C10–H25 1.05 1.09 1.33
C12–H26 1.14 1.09 -1.29
C12–H27 1.10 1.09 -0.44
C12–H28 1.02 1.09 2.57
C13–H29 1.15 1.08 -1.84
C14–H30 1.14 1.08 -1.64

**Clc1cccc(C[C@@H]2CO2)c1**

Energy above the relaxed shape: 1.37 eV

atom x y z Fx Fy Fz
Cl1 -1.41 -2.72 -2.99 -0.24 -0.12 -0.47
C2 -1.25 -1.30 -2.02 -1.08 -0.49 -3.02
C3 -1.69 -0.07 -2.47 -1.67 1.18 -1.69
C4 -1.57 1.04 -1.66 1.10 -1.91 1.20
C5 -0.90 0.87 -0.36 -2.20 4.77 -2.50
C6 -0.45 -0.30 0.04 -0.87 -2.99 -2.57
C7 0.23 -0.42 1.28 4.19 -3.30 1.15
C8 1.62 0.24 1.22 -0.31 0.50 1.55
C9 2.24 1.00 2.41 -0.67 -2.82 -1.13
O10 1.57 1.66 1.40 -0.12 1.02 -1.38
C11 -0.66 -1.43 -0.88 3.70 -1.59 6.59
H12 -2.24 -0.04 -3.47 0.89 0.14 1.41
H13 -1.95 1.96 -2.02 -0.09 0.74 0.12
H14 -0.81 1.83 0.21 0.08 -1.32 -0.25
H15 0.44 -1.53 1.58 -0.51 1.66 -0.63
H16 -0.25 -0.02 2.09 -1.52 1.17 1.91
H17 2.27 -0.16 0.45 0.16 0.42 -0.10
H18 1.72 0.87 3.33 -0.18 0.26 0.71
H19 3.31 0.98 2.41 0.50 0.50 0.12
H20 -0.21 -2.46 -0.50 -1.15 2.20 -1.02

Bond to hydrogen, length, relaxed length, force on H away from its neighbour:
C3–H12 1.14 1.08 -1.66
C4–H13 1.06 1.08 0.63
C5–H14 1.12 1.08 -1.25
C7–H15 1.17 1.09 -1.83
C7–H16 1.02 1.10 2.68
C8–H17 1.08 1.09 0.01
C9–H18 1.06 1.09 0.67
C9–H19 1.07 1.08 0.49
C11–H20 1.19 1.08 -2.67

**CC(=O)C=S**

Energy above the relaxed shape: 0.46 eV

atom x y z Fx Fy Fz
C1 0.60 -0.94 -0.36 0.49 0.09 -0.06
C2 -0.61 -0.17 0.06 8.61 3.68 -0.58
O3 -1.63 -0.63 0.13 -9.54 -4.32 0.57
C4 -0.48 1.28 0.43 0.48 0.56 0.07
S5 0.91 2.11 0.47 -0.04 0.05 0.02
H6 1.37 -0.89 0.40 0.01 -0.03 -0.03
H7 1.03 -0.49 -1.26 0.02 -0.03 0.01
H8 0.32 -1.97 -0.55 -0.02 -0.01 0.00
H9 -1.43 1.74 0.69 -0.03 0.01 0.01

Bond to hydrogen, length, relaxed length, force on H away from its neighbour:
C1–H6 1.08 1.08 -0.02
C1–H7 1.09 1.09 -0.01
C1–H8 1.08 1.08 0.01
C4–H9 1.09 1.09 0.03